Geometry (calculated, gas phase, Å, at the energy minimum)

**C=C[C@@H](C=O)N/C=C\C(C)(C)C, C10H17NO**

Rotational constants (GHz): 1.600, 0.468, 0.401

29
C10H17NO
H 3.112 -2.670 -1.217
C 0.708 -3.309 -0.122
H 0.879 2.665 0.993
H 1.902 -1.837 0.828
O 2.434 -0.938 -1.995
H -0.558 -1.318 1.513
H -2.849 2.642 0.882
C -0.956 1.897 0.127
H 0.035 -3.504 -0.949
H 0.713 -0.155 -0.883
H 0.477 3.355 -0.586
C -1.006 0.663 1.006
H 0.489 -5.213 0.752
N 0.362 -0.896 -0.297
C 2.380 -1.846 -1.204
C 0.474 2.438 0.007
H 1.599 -4.034 1.643
C -1.817 2.981 0.776
H -1.439 3.235 1.767
H 1.152 1.735 -0.477
H -2.559 1.275 -1.192
C 1.333 -1.942 -0.111
C -0.409 -0.519 0.796
H -1.488 2.500 -1.884
H -1.817 3.886 0.167
H -0.966 0.817 -1.779
H -1.608 0.727 1.904
C -1.522 1.601 -1.266
C 0.945 -4.236 0.804

**COc1[nH]c(C(C)=O)nc1[N+](=O)[O-], C6H7N3O4**

Rotational constants (GHz): 1.404, 0.553, 0.405

20
C6H7N3O4
O -3.276 0.863 -0.246
H 1.996 -0.897 2.425
C 2.224 0.156 2.572
C -1.080 0.177 -0.502
N -0.084 -0.418 -1.113
C -2.818 -0.348 -2.270
C 0.990 -0.218 -0.305
O 3.243 -0.210 -0.059
H 2.154 0.411 3.624
O 2.380 -1.443 -1.627
H -1.287 1.226 1.324
H -3.887 -0.268 -2.439
H -2.500 -1.389 -2.282
H 3.209 0.378 2.181
N 2.294 -0.665 -0.696
C -2.478 0.278 -0.954
O 1.236 0.973 1.918
N -0.686 0.738 0.680
C 0.641 0.500 0.834
H -2.270 0.157 -3.064